## Interaction energies, computed (isolated molecules, molecules kept rigid in the shapes that they have in contact, zero with the same shapes far apart, machine-learned potential, ±0.4 kJ/mol)

### N-methylacetamide, CNC(C)=O and naphthalene, c1ccc2ccccc2c1, C···C

distance (Å)	interaction energy (kJ/mol)
3.13	-13
3.33	-24
3.53	-27
3.73	-25
3.93	-22
4.23	-17
4.53	-13
5.03	-8
5.53	-5
6.53	-3
7.53	-1
9.53	-1

### fluoride, [F-] and dimethyl sulfoxide, CS(C)=O, F···H

distance (Å)	interaction energy (kJ/mol)
1.42	-108
1.62	-129
1.82	-134
2.02	-131
2.22	-123
2.52	-109
2.82	-94
3.32	-73
3.82	-56
4.82	-35
5.82	-24
7.82	-13

### O=C1C[C@@H]1CCl and hydrogen bromide, Br, O···Br

distance (Å)	interaction energy (kJ/mol)
2.92	-11
3.12	-23
3.32	-26
3.52	-24
3.72	-21
4.02	-16
4.32	-12
4.82	-7
5.32	-4
6.32	-1
7.32	0
9.32	0

### formate, O=C[O-] and acetylene, C#C, O···H

distance (Å)	interaction energy (kJ/mol)
1.40	-26
1.60	-48
1.80	-52
2.00	-50
2.20	-44
2.50	-36
2.80	-28
3.30	-19
3.80	-13
4.80	-7
5.80	-4
7.80	-2

### N#C/C=C/CO and methanethiol, CS, H···S

distance (Å)	interaction energy (kJ/mol)
2.05	-14
2.25	-25
2.45	-28
2.65	-26
2.85	-23
3.15	-19
3.45	-14
3.95	-9
4.45	-6
5.45	-3
6.45	-2
8.45	-1

### methoxide, C[O-] and benzene, c1ccccc1, O···H

distance (Å)	interaction energy (kJ/mol)
1.38	-28
1.58	-53
1.78	-58
1.98	-55
2.18	-49
2.48	-39
2.78	-31
3.28	-20
3.78	-14
4.78	-7
5.78	-4
7.78	-2